Computed positions (Å) and forces (eV/Å, ±0.009), a distorted molecule. Atoms in the order of the SMILES, hydrogens last

CN(/C=C\c1ccc(F)cc1)CS(C)(=O)=O:

Energy above the relaxed shape: 0.593 eV

atom x y z Fx Fy Fz
C1 -1.510 0.530 -1.245 1.229 -0.868 -0.208
N2 -1.248 -0.881 -0.825 -1.517 1.708 -0.188
C3 -0.037 -1.497 -0.943 1.617 1.217 0.215
C4 1.215 -0.901 -0.976 -1.746 -2.426 -0.229
C5 1.597 0.461 -0.689 0.326 -0.512 -0.417
C6 1.042 1.184 0.349 -2.642 -1.069 1.965
C7 1.427 2.448 0.695 2.024 0.002 -2.828
C8 2.429 3.026 -0.111 -0.164 0.131 1.201
F9 2.888 4.272 0.179 -0.362 -0.453 -0.137
C10 3.042 2.322 -1.109 1.720 0.538 -1.659
C11 2.628 1.019 -1.418 0.083 1.632 0.769
C12 -2.342 -1.528 -0.154 1.305 -1.449 -0.857
S13 -2.340 -1.266 1.604 -0.425 -0.163 0.527
C14 -0.935 -2.135 2.180 0.262 0.160 2.096
O15 -2.079 0.128 1.810 -0.110 0.245 0.121
O16 -3.518 -1.890 2.146 0.252 0.212 -0.168
H17 -2.498 0.545 -1.694 -0.046 0.145 -0.011
H18 -0.737 0.825 -1.989 -0.636 -0.342 0.423
H19 -1.435 1.223 -0.414 -0.223 0.041 0.073
H20 -0.129 -2.564 -1.028 0.212 -0.426 -0.060
H21 1.980 -1.638 -1.242 0.001 0.564 0.066
H22 0.178 0.729 0.967 1.575 0.622 -1.081
H23 0.970 3.005 1.415 -1.106 1.244 1.986
H24 3.888 2.829 -1.690 -1.384 -0.852 0.933
H25 3.097 0.503 -2.210 0.375 -0.567 -0.666
H26 -3.311 -1.207 -0.492 -0.357 0.340 -0.172
H27 -2.255 -2.625 -0.350 -0.235 0.636 0.398
H28 -0.044 -1.764 1.709 0.356 0.200 -0.272
H29 -0.870 -1.928 3.307 -0.218 -0.168 -1.638
H30 -1.036 -3.198 2.047 -0.166 -0.345 -0.184